Calculated isomers of C11H9BrN2 (gas phase, 298.15 K, machine-learned potential, ±3 kJ/mol)

| isomer | ΔH relative to the lowest isomer listed (kJ/mol) |
| --- | --- |
| Brc1cnc(Cc2ccccc2)cn1 | 20.0 |
| Brc1nccc(Cc2ccccc2)n1 | 0.0 |
| Brc1cnc(Cc2ccccc2)nc1 | 5.1 |
| Brc1ncc(Cc2ccccc2)cn1 | 13.0 |